Calculated bonds broken and formed (isolated molecules, 298.15 K, bond dissociation enthalpies in kJ/mol, ±3 kJ/mol):

Sc1ccc2nc(S)[nH]c2c1 + hydrogen chloride, Cl -> Sc1nc2ccc(Cl)cc2[nH]1 + hydrogen sulfide, S
Broken: C-S in Sc1ccc2nc(S)[nH]c2c1 367, Cl-H in hydrogen chloride, Cl 431
Formed: C-Cl in Sc1nc2ccc(Cl)cc2[nH]1 406, S-H in hydrogen sulfide, S 380
ΔH = 798 - 786 = 12 kJ/mol

Sc1nc2ccc(Cc3ccccc3)cc2[nH]1 + chloromethane, CCl -> CSc1nc2ccc(Cc3ccccc3)cc2[nH]1 + hydrogen chloride, Cl
Broken: S-H in Sc1nc2ccc(Cc3ccccc3)cc2[nH]1 325, C-Cl in chloromethane, CCl 350
Formed: S-C in CSc1nc2ccc(Cc3ccccc3)cc2[nH]1 278, H-Cl in hydrogen chloride, Cl 431
ΔH = 675 - 709 = -34 kJ/mol